# Conformers, calculated (gas phase, atoms numbered as in the SMILES, hydrogens last, ±0.4 kJ/mol)

## C=C(CO/C=C\Br)C1CC1

conformer: shape | ΔE (kJ/mol)
1: C1-C2-C3-O4 -124°; C2-C3-O4-C5 70°; C3-O4-C5-C6 -162°; C1-C2-C8-C9 87° | 0.00
2: C1-C2-C3-O4 128°; C2-C3-O4-C5 -67°; C3-O4-C5-C6 161°; C1-C2-C8-C9 89° | 0.59
3: C1-C2-C3-O4 -124°; C2-C3-O4-C5 66°; C3-O4-C5-C6 -174°; C1-C2-C8-C9 -15° | 0.79
4: C1-C2-C3-O4 -128°; C2-C3-O4-C5 65°; C3-O4-C5-C6 176°; C1-C2-C8-C9 -40° | 2.94

## CC(=O)[C@@H]1CO[C@]1(N)N(C)CC(F)F

1: C1-C2-C4-C5 179°; O6-C7-N8-H21 -68°; O6-C7-N9-C10 127°; C7-N9-C11-C12 82°; N9-C11-C12-F13 -180° | 0.00
2: C1-C2-C4-C5 15°; O6-C7-N8-H21 55°; O6-C7-N9-C10 52°; C7-N9-C11-C12 144°; N9-C11-C12-F13 -180° | 2.97
3: C1-C2-C4-C5 21°; O6-C7-N8-H21 -64°; O6-C7-N9-C10 54°; C7-N9-C11-C12 153°; N9-C11-C12-F13 69° | 9.43
4: C1-C2-C4-C5 15°; O6-C7-N8-H21 -74°; O6-C7-N9-C10 170°; C7-N9-C11-C12 54°; N9-C11-C12-F13 172° | 9.83

## CC(C)c1cc(C(=O)O)on1

1: C1-C2-C4-C5 62°; C5-C6-C7-O8 0°; C6-C7-O9-H20 -180° | 0.00
2: C1-C2-C4-C5 62°; C5-C6-C7-O8 -180°; C6-C7-O9-H20 180° | 1.64
3: C1-C2-C4-C5 118°; C5-C6-C7-O8 0°; C6-C7-O9-H20 -180° | 4.17
4: C1-C2-C4-C5 -61°; C5-C6-C7-O8 0°; C6-C7-O9-H20 0° | 5.51
5: C1-C2-C4-C5 118°; C5-C6-C7-O8 0°; C6-C7-O9-H20 0° | 10.01

## C=C[C@@H](SC)S/C=C\F

1: C1-C2-C3-S4 -8°; C2-C3-S4-C5 -175°; C2-C3-S6-C7 -63°; C3-S6-C7-C8 177° | 0.00
2: C1-C2-C3-S4 125°; C2-C3-S4-C5 -170°; C2-C3-S6-C7 69°; C3-S6-C7-C8 153° | 1.32
3: C1-C2-C3-S4 112°; C2-C3-S4-C5 -180°; C2-C3-S6-C7 -68°; C3-S6-C7-C8 159° | 1.47
4: C1-C2-C3-S4 114°; C2-C3-S4-C5 -72°; C2-C3-S6-C7 174°; C3-S6-C7-C8 -160° | 2.03
5: C1-C2-C3-S4 129°; C2-C3-S4-C5 -167°; C2-C3-S6-C7 65°; C3-S6-C7-C8 40° | 2.51